Tautomers (computed, isolated molecules, 298.15 K, ±0.4 kcal/mol)

tautomer A: tautomer B | ΔH (A to B) (kcal/mol) | ΔG (A to B) (kcal/mol)
- CC(=O)OCCB(O)O: C=C(O)OCCB(O)O | 25.9 | 26.1
- ON=Cc1ccncn1: O=NC=C1C=CN=CN1 | 18.9 | 19.4
- ON=Cc1ccncn1: ON=C=C1C=CN=CN1 | 38.8 | 37.8
- ON=Cc1ccncn1: O=NC=C1C=CNC=N1 | 24.3 | 24.4
- ON=Cc1ccncn1: O=NCc1ccncn1 | 18.4 | 17.8
- O=CC(=O)CO: O=CC(O)=CO | -5.3 | -4.5
- O=CC(=O)CO: O=CC(O)C=O | -0.5 | -0.1